Reaction enthalpies from bond strengths (calculated, gas phase, 298.15 K, bond dissociation enthalpies in kJ/mol, ±2 kJ/mol)

CC#CC=NOC(C)=O + ammonia, N -> methylamine, CN + CC#CC=NOC=O
Broken: C-C in CC#CC=NOC(C)=O 386.3, N-H in ammonia, N 448.6
Formed: C-N in methylamine, CN 352.4, C-H in CC#CC=NOC=O 412.7
ΔH = 834.9 - 765.1 = 69.8 kJ/mol

C#CCOC(=O)COC + chloromethane, CCl -> COCC(=O)OC + chloromethylacetylene, C#CCCl
Broken: O-C in C#CCOC(=O)COC 315.6, C-Cl in chloromethane, CCl 349.7
Formed: O-C in COCC(=O)OC 370.8, C-Cl in chloromethylacetylene, C#CCCl 291.3
ΔH = 665.3 - 662.1 = 3.2 kJ/mol

O=[N+]([O-])c1ccc(N2C=CCC2)cc1 + methane, C -> CN1C=CCC1 + nitrobenzene, O=[N+]([O-])c1ccccc1
Broken: N-C in O=[N+]([O-])c1ccc(N2C=CCC2)cc1 356.8, C-H in methane, C 438.0
Formed: N-C in CN1C=CCC1 270.5, C-H in nitrobenzene, O=[N+]([O-])c1ccccc1 474.3
ΔH = 794.8 - 744.8 = 50.0 kJ/mol

CC(C)CC(=O)N=[N+]=[N-] + hydrogen chloride, Cl -> CC(C)Cl + CC(=O)N=[N+]=[N-]
Broken: C-C in CC(C)CC(=O)N=[N+]=[N-] 351.1, Cl-H in hydrogen chloride, Cl 431.1
Formed: C-Cl in CC(C)Cl 356.8, C-H in CC(=O)N=[N+]=[N-] 408.3
ΔH = 782.2 - 765.1 = 17.1 kJ/mol